Acidities, computed (gas phase, 298.15 K, ±2 kJ/mol):

O=[N+]([O-])CS

ion formed: atom; deprotonation enthalpy (kJ/mol)
O=[N+]([O-])C[S-]: S; 1401
O=[N+]([O-])[CH-]S: C; 1447

O=[N+]([O-])C[SiH3]

O=[N+]([O-])[CH-][SiH3]: C; 1427

O=[N+]([O-])Cc1ccc(C(F)(F)F)cc1

O=[N+]([O-])[CH-]c1ccc(C(F)(F)F)cc1: C; 1391

O=[N+]([O-])Cc1ccc([N+](=O)[O-])cc1

O=[N+]([O-])[CH-]c1ccc([N+](=O)[O-])cc1: C; 1363

O=[N+]([O-])Cc1ccco1

O=[N+]([O-])[CH-]c1ccco1: C; 1422

O=[N+]([O-])Cc1ccncc1

O=[N+]([O-])[CH-]c1ccncc1: C; 1394